Enthalpies of homolysis of CC(=O)c1ccc(OS(C)(=O)=O)cc1, computed (isolated molecules, 298.15 K, ±2 kJ/mol)

bond: radicals formed; enthalpy of homolysis (kJ/mol)
O-S: CC(=O)c1ccc([O])cc1 + C[S](=O)=O; 246.1
C-S: CC(=O)c1ccc(O[S](=O)=O)cc1 + methyl radical ([CH3]); 330.1
C-C: methyl radical ([CH3]) + CS(=O)(=O)Oc1ccc([C]=O)cc1; 358.0
C-H: [CH2]C(=O)c1ccc(OS(C)(=O)=O)cc1 + hydrogen atom ([H]); 404.7
C-C: acetyl radical (C[C]=O) + CS(=O)(=O)Oc1cc[c]cc1; 411.5
C-O: CC(=O)c1cc[c]cc1 + CS([O])(=O)=O; 419.3
C-H: [CH2]S(=O)(=O)Oc1ccc(C(C)=O)cc1 + hydrogen atom ([H]); 438.2
C-H: CC(=O)c1[c]cc(OS(C)(=O)=O)cc1 + hydrogen atom ([H]); 469.4
C-H: CC(=O)c1c[c]c(OS(C)(=O)=O)cc1 + hydrogen atom ([H]); 479.3